**Proton affinities, calculated (isolated molecules, 298.15 K, ±0.5 kcal/mol)**

O=Cc1ncccc1Cl:

| ion formed | atom | proton affinity (kcal/mol) |
| --- | --- | --- |
| O=Cc1[nH+]cccc1Cl | N | 216.7 |
| [OH+]=Cc1ncccc1Cl | O | 201.9 |

CSCC#CCS:

| ion formed | atom | proton affinity (kcal/mol) |
| --- | --- | --- |
| C[SH+]CC#CCS | S | 200.8 |
| CSCC#CC[SH2+] | S | 188.4 |

CC(NC(=O)c1ccccc1)C1CC1:

| ion formed | atom | proton affinity (kcal/mol) |
| --- | --- | --- |
| CC(NC(=[OH+])c1ccccc1)C1CC1 | O | 221.2 |

CN(C)c1ccnc(S)c1:

| ion formed | atom | proton affinity (kcal/mol) |
| --- | --- | --- |
| CN(C)c1cc[nH+]c(S)c1 | N | 236.1 |
| C[NH+](C)c1ccnc(S)c1 | N | 215.1 |
| CN(C)c1ccnc([SH2+])c1 | S | 196.2 |